Heats of reaction, computed (gas phase, 298.15 K, ±3 kJ/mol):

reaction	type	ΔH (kJ/mol)
Fc1ccc(C=CC2CC2)cc1 + hydrogen chloride (Cl) = Fc1ccc(C(Cl)CC2CC2)cc1	addition of hydrogen chloride to the C=C bond	-53
Fc1ccc(C=CC2CC2)cc1 + chlorine (ClCl) = Fc1ccc(C=CC2(Cl)CC2)cc1 + hydrogen chloride (Cl)	chlorination of a saturated carbon	-122
N#Cc1ccc(C=CC2CC2)cc1 + chlorine (ClCl) = N#Cc1ccc(C=CC2CC2Cl)cc1 + hydrogen chloride (Cl)	chlorination of a saturated carbon	-120
N#Cc1ccc(C=CC2CC2)cc1 + hydrogen bromide (Br) = N#Cc1ccc(C(Br)CC2CC2)cc1	addition of hydrogen bromide to the C=C bond	-59
NC(=O)C1CC1C=COC(F)(F)F + water (O) = NC(=O)C1CC1C(O)COC(F)(F)F	addition of water to the C=C bond	-50
NC(=O)C1CC1C=COC(F)(F)F + methane (C) = C=COC(F)(F)F + CC1CC1C(N)=O	exchange of groups with methane	21
NC(=O)C=CC1CC1CC(=O)O + water (O) = ammonia (N) + O=C(O)C=CC1CC1CC(=O)O	hydrolysis of the C(=O)-N bond	7
NC(=O)C=CC1CC1CC(=O)O + bromine (BrBr) = NC(=O)C(Br)C(Br)C1CC1CC(=O)O	addition of bromine to the C=C bond	-101
NC(=O)C=CC1CC1N + water (O) = NC(=O)C(O)CC1CC1N	addition of water to the C=C bond	-45
NC(=O)C=CC1CC1N + water (O) = NC(=O)CC(O)C1CC1N	addition of water to the C=C bond	-49
NC=CC1CC1Cl + hydrogen bromide (Br) = NCC(Br)C1CC1Cl	addition of hydrogen bromide to the C=C bond	-50
NC=CC1CC1Cl + bromine (BrBr) = NC(Br)C(Br)C1CC1Cl	addition of bromine to the C=C bond	-116
NCC1CC1C=CCCl + hydrogen ([H][H]) = CC(C=CCCl)CCN	opening of the three-membered ring with hydrogen	-146
NCC1CC1C=CCCl + water (O) = NCC1CC1CC(O)CCl	addition of water to the C=C bond	-48
NCC1CC1C=Cc1cccs1 + chlorine (ClCl) = NCC1(Cl)CC1C=Cc1cccs1 + hydrogen chloride (Cl)	chlorination of a saturated carbon	-123
NCC1CC1C=Cc1cccs1 + hydrogen chloride (Cl) = NCC1CC1CC(Cl)c1cccs1	addition of hydrogen chloride to the C=C bond	-46
Nc1ccc(C=CC2CC2CCO)cc1 + hydrogen chloride (Cl) = Nc1ccc(C(Cl)CC2CC2CCO)cc1	addition of hydrogen chloride to the C=C bond	-53
Nc1ccc(C=CC2CC2CCO)cc1 + water (O) = Nc1ccc(C(O)CC2CC2CCO)cc1	addition of water to the C=C bond	-28
Nc1ccc(C=CC2CC2c2ccccc2)cc1 + bromine (BrBr) = Nc1ccc(C(Br)C(Br)C2CC2c2ccccc2)cc1	addition of bromine to the C=C bond	-115
Nc1ccc(C=CC2CC2c2ccccc2)cc1 + hydrogen chloride (Cl) = Nc1ccc(C(Cl)CC2CC2c2ccccc2)cc1	addition of hydrogen chloride to the C=C bond	-53
O=C(O)C1CC1C=CC1CC1 + hydrogen chloride (Cl) = O=C(O)C1CC1C(Cl)CC1CC1	addition of hydrogen chloride to the C=C bond	-59
O=C(O)C1CC1C=CC1CC1 + methanol (CO) = COC(=O)C1CC1C=CC1CC1 + water (O)	esterification with methanol	-19
O=C(O)C1CC1C=CC1CO1 + methane (C) = CC1CC1C=CC1CO1 + formic acid (O=CO)	exchange of groups with methane	53
O=C(O)C1CC1C=CC1CO1 + methanol (CO) = COC(=O)C1CC1C=CC1CO1 + water (O)	esterification with methanol	-26